Geometry and vibrations (calculated, gas phase, Å, at the energy minimum)

**COC(=O)c1scc(/N=N\c2cc(N)c(CO)cn2)c1C(=O)OC, C14H14N4O5S**

Frequencies (harmonic, cm-1): 20, 26, 34, 38, 55, 63, 73, 84, 96, 113, 130, 145, 148, 161, 167, 202, 223, 231, 263, 271, 276, 308, 313, 321, 330, 365, 396, 405, 433, 447, 474, 490, 506, 522, 548, 561, 608, 629, 657, 706, 733, 740, 757, 779, 786, 788, 798, 818, 862, 885, 920, 924, 950, 958, 985, 992, 1026, 1039, 1071, 1116, 1141, 1165, 1179, 1183, 1185, 1217, 1221, 1225, 1257, 1273, 1299, 1306, 1331, 1335, 1351, 1423, 1430, 1459, 1464, 1481, 1483, 1495, 1497, 1506, 1508, 1518, 1534, 1574, 1585, 1619, 1647, 1675, 1771, 1779, 3008, 3066, 3067, 3068, 3150, 3152, 3158, 3178, 3182, 3185, 3247, 3555, 3673, 3843
Zero-point energy: 738 kJ/mol
Entropy at 298.15 K (vibrations below 60 cm^-1 counted as 60): 681.9 J/(mol K)
Rotational constants (GHz): 0.332, 0.150, 0.136

38
COC(=O)c1scc(/N=N\c2cc(N)c(CO)cn2)c1C(=O)OC C14H14N4O5S
C 0.4922 0.6970 4.8641
O 0.6075 0.0970 3.5676
C -0.3902 -0.7403 3.2588
O -1.3353 -0.9639 3.9745
C -0.2113 -1.3409 1.9283
S -1.5321 -2.1980 1.2500
C -0.6824 -2.4742 -0.1994
C 0.5744 -1.9315 -0.1618
N 1.5869 -2.1135 -1.1620
N 1.4083 -1.6591 -2.3077
C 0.2470 -0.8408 -2.5597
C 0.2338 0.4445 -2.0407
C -0.8555 1.2581 -2.3438
N -0.9354 2.5551 -1.8956
C -1.8630 0.7254 -3.1711
C -3.0194 1.5636 -3.6078
O -3.7116 2.0460 -2.4508
C -1.7217 -0.5792 -3.6115
N -0.6822 -1.3778 -3.3364
C 0.8611 -1.2922 1.0712
C 2.1479 -0.5737 1.2867
O 2.4657 0.4018 0.6521
O 2.9059 -1.1552 2.2114
C 4.1542 -0.4911 2.4508
H 1.3633 1.3334 4.9657
H 0.4820 -0.0707 5.6329
H -0.4220 1.2805 4.9278
H -1.1279 -3.0177 -1.0164
H 1.0369 0.7843 -1.3985
H -1.8749 2.8906 -1.7522
H -0.2939 2.7964 -1.1601
H -3.6854 0.9666 -4.2332
H -2.6569 2.4121 -4.1968
H -4.4416 2.5932 -2.7467
H -2.4935 -1.0109 -4.2385
H 4.7449 -0.4649 1.5394
H 3.9744 0.5250 2.7927
H 4.6500 -1.0753 3.2166

**COC(=O)c1sccc1OC, C7H8O3S**

Frequencies (harmonic, cm-1): 52, 84, 113, 119, 160, 179, 239, 246, 300, 303, 355, 394, 476, 487, 646, 660, 692, 730, 788, 816, 874, 882, 961, 994, 1104, 1133, 1159, 1182, 1184, 1206, 1224, 1277, 1344, 1426, 1462, 1483, 1496, 1496, 1508, 1508, 1516, 1594, 1751, 3027, 3065, 3099, 3146, 3164, 3178, 3237, 3255
Zero-point energy: 375 kJ/mol
Entropy at 298.15 K (vibrations below 60 cm^-1 counted as 60): 435.9 J/(mol K)
Rotational constants (GHz): 1.271, 0.888, 0.526

19
COC(=O)c1sccc1OC C7H8O3S
C -2.5220 -2.0325 1.1032
O -1.4546 -1.1750 0.6872
C -1.3886 -0.9890 -0.6366
O -2.1564 -1.4925 -1.4257
C -0.2892 -0.1118 -1.0360
S -0.1077 0.1995 -2.7166
C 1.2406 1.1949 -2.4425
C 1.5635 1.3021 -1.1172
C 0.6794 0.5452 -0.2979
O 0.7419 0.4496 1.0431
C 1.7807 1.1838 1.6700
H -3.4814 -1.6129 0.8122
H -2.4388 -2.0888 2.1824
H -2.4145 -3.0171 0.6558
H 1.7453 1.6620 -3.2710
H 2.3884 1.8910 -0.7524
H 1.6809 2.2516 1.4709
H 2.7605 0.8384 1.3379
H 1.6719 1.0014 2.7333

**COC(=O)c1scnc1N(C(=O)Nc1cnnc(F)c1)[C@H](O)C=O, C12H10FN5O5S**

Frequencies (harmonic, cm-1): 19, 23, 31, 36, 50, 71, 90, 107, 112, 134, 143, 151, 164, 180, 197, 228, 232, 244, 252, 298, 307, 334, 344, 373, 402, 446, 469, 473, 501, 506, 515, 568, 585, 645, 649, 674, 693, 704, 739, 749, 762, 770, 787, 809, 835, 836, 855, 894, 902, 916, 955, 992, 1012, 1032, 1037, 1104, 1118, 1127, 1144, 1186, 1195, 1218, 1225, 1241, 1267, 1270, 1309, 1333, 1355, 1368, 1374, 1404, 1422, 1447, 1473, 1476, 1483, 1496, 1508, 1566, 1587, 1625, 1645, 1777, 1779, 1791, 3003, 3051, 3070, 3155, 3174, 3187, 3233, 3269, 3526, 3700
Zero-point energy: 613 kJ/mol
Entropy at 298.15 K (vibrations below 60 cm^-1 counted as 60): 651.6 J/(mol K)
Rotational constants (GHz): 0.325, 0.146, 0.116

34
COC(=O)c1scnc1N(C(=O)Nc1cnnc(F)c1)[C@H](O)C=O C12H10FN5O5S
C -2.1840 -0.3910 -4.1158
O -2.7580 0.0358 -2.8721
C -1.8594 0.3549 -1.9309
O -0.6654 0.3095 -2.0886
C -2.5207 0.7951 -0.6961
S -4.2047 1.1069 -0.5978
C -3.9872 1.6695 0.9975
N -2.7675 1.6111 1.4629
C -1.9339 1.1089 0.5065
N -0.5810 0.9467 0.8189
C 0.0260 -0.2865 0.5330
O -0.6019 -1.2984 0.3367
N 1.3956 -0.1916 0.5460
C 2.2777 -1.2531 0.4028
C 3.6529 -0.9516 0.3323
N 4.6025 -1.8562 0.2145
N 4.2765 -3.1565 0.1583
C 3.0075 -3.4602 0.2216
F 2.7319 -4.7591 0.1593
C 1.9306 -2.5854 0.3417
C 0.0663 1.9552 1.6214
O 1.1010 2.5933 0.9158
C 0.6123 1.3849 2.9259
O 1.6828 1.7374 3.3535
H -1.5599 -1.2657 -3.9564
H -3.0259 -0.6277 -4.7550
H -1.5842 0.4070 -4.5446
H -4.8198 2.0323 1.5792
H 1.7708 0.7429 0.4469
H 3.9927 0.0756 0.3751
H 0.9152 -2.9379 0.3720
H -0.7202 2.6623 1.8980
H 1.7704 2.8160 1.5802
H -0.0389 0.6755 3.4571

**COC(=O)c1snc(Cl)c1C(=O)N[C@H]1CC[C@H]2CCNCC[C@@H]2C1, C16H22ClN3O3S**

Frequencies (harmonic, cm-1): 10, 20, 39, 48, 50, 68, 93, 96, 119, 147, 155, 166, 174, 184, 221, 223, 244, 267, 274, 287, 318, 334, 338, 352, 378, 389, 397, 424, 436, 455, 475, 500, 513, 522, 553, 561, 563, 666, 710, 721, 762, 765, 779, 796, 807, 833, 855, 857, 870, 873, 909, 921, 942, 960, 980, 993, 1005, 1020, 1032, 1051, 1060, 1077, 1098, 1121, 1133, 1140, 1150, 1155, 1186, 1194, 1204, 1225, 1230, 1246, 1251, 1267, 1268, 1289, 1292, 1311, 1316, 1319, 1344, 1351, 1366, 1374, 1382, 1388, 1393, 1396, 1397, 1403, 1405, 1412, 1425, 1474, 1478, 1482, 1486, 1493, 1498, 1500, 1503, 1506, 1509, 1523, 1554, 1589, 1729, 1769, 2954, 2968, 2970, 3010, 3011, 3015, 3021, 3031, 3033, 3048, 3057, 3059, 3065, 3069, 3072, 3072, 3082, 3086, 3158, 3192, 3559, 3568
Zero-point energy: 994 kJ/mol
Entropy at 298.15 K (vibrations below 60 cm^-1 counted as 60): 664.5 J/(mol K)
Rotational constants (GHz): 0.285, 0.125, 0.104

46
COC(=O)c1snc(Cl)c1C(=O)N[C@H]1CC[C@H]2CCNCC[C@@H]2C1 C16H22ClN3O3S
C 2.1962 -3.0640 4.7304
O 2.9145 -2.9579 3.4910
C 2.2489 -2.3480 2.5087
O 1.1216 -1.9283 2.6227
C 3.1047 -2.2150 1.3095
S 4.8041 -2.2262 1.4908
N 5.1243 -1.9448 -0.0869
C 3.9990 -1.8746 -0.7551
Cl 4.0675 -1.5430 -2.4293
C 2.7812 -2.0248 -0.0182
C 1.4401 -2.0861 -0.6997
O 1.3349 -2.6697 -1.7663
N 0.4284 -1.4529 -0.0807
C -0.9304 -1.5203 -0.6108
C -1.9154 -1.1962 0.5028
C -1.8150 0.2634 0.9262
C -1.9861 1.2401 -0.2400
C -1.8976 2.6612 0.3181
C -1.8472 3.8093 -0.6817
N -0.5801 3.8110 -1.4045
C -0.5942 3.1233 -2.6895
C -1.2918 1.7704 -2.6246
C -1.0043 0.9230 -1.3807
C -1.1098 -0.5524 -1.7741
H 2.8833 -3.5405 5.4183
H 1.9131 -2.0764 5.0831
H 1.3051 -3.6690 4.5909
H 0.5618 -1.1966 0.8859
H -1.0877 -2.5373 -0.9745
H -2.9214 -1.3974 0.1280
H -1.7483 -1.8583 1.3548
H -0.8436 0.4527 1.3948
H -2.5645 0.4773 1.6914
H -2.9940 1.0940 -0.6540
H -0.9929 2.7386 0.9273
H -2.7487 2.8108 0.9898
H -1.9147 4.7429 -0.1221
H -2.7160 3.7840 -1.3535
H -0.2578 4.7576 -1.5385
H -1.0825 3.7153 -3.4763
H 0.4443 2.9783 -2.9928
H -2.3742 1.9039 -2.7041
H -0.9959 1.2150 -3.5175
H 0.0147 1.1244 -1.0335
H -0.3745 -0.7843 -2.5456
H -2.0990 -0.7326 -2.2098

**COC(=O)c1snc(Cl)c1C(=O)N[C@H]1CC[C@@H]2CCNCC[C@@H]2C1, C16H22ClN3O3S**

Frequencies (harmonic, cm-1): 6, 16, 32, 45, 46, 61, 83, 92, 114, 131, 138, 143, 158, 169, 209, 215, 247, 268, 268, 289, 311, 324, 338, 349, 366, 383, 397, 413, 424, 432, 453, 473, 505, 512, 543, 568, 615, 645, 710, 717, 741, 768, 783, 793, 811, 821, 837, 855, 863, 869, 882, 909, 934, 961, 966, 1001, 1008, 1022, 1031, 1048, 1061, 1087, 1103, 1109, 1124, 1133, 1140, 1150, 1186, 1193, 1197, 1226, 1233, 1238, 1255, 1271, 1273, 1291, 1295, 1301, 1328, 1335, 1342, 1352, 1355, 1374, 1379, 1382, 1392, 1395, 1401, 1403, 1410, 1421, 1423, 1479, 1481, 1486, 1493, 1497, 1500, 1503, 1506, 1508, 1515, 1519, 1540, 1592, 1738, 1787, 2985, 3002, 3002, 3007, 3021, 3022, 3030, 3033, 3037, 3047, 3058, 3066, 3070, 3071, 3074, 3078, 3088, 3090, 3155, 3189, 3541, 3636
Zero-point energy: 994 kJ/mol
Entropy at 298.15 K (vibrations below 60 cm^-1 counted as 60): 675.3 J/(mol K)
Rotational constants (GHz): 0.377, 0.095, 0.082

46
COC(=O)c1snc(Cl)c1C(=O)N[C@H]1CC[C@@H]2CCNCC[C@@H]2C1 C16H22ClN3O3S
C -3.1974 -5.6762 -1.2587
O -3.7118 -4.8314 -0.2191
C -2.9361 -3.7827 0.0808
O -1.8915 -3.5258 -0.4588
C -3.5456 -2.9771 1.1590
S -5.0642 -3.3397 1.8549
N -5.0503 -2.0797 2.9037
C -3.9356 -1.4076 2.7530
Cl -3.6392 -0.0182 3.7069
C -3.0196 -1.8643 1.7658
C -1.6685 -1.2494 1.5405
O -0.7748 -1.4100 2.3515
N -1.5634 -0.4949 0.4306
C -0.2993 0.1133 0.0436
C -0.2845 0.3359 -1.4608
C 0.9944 1.0403 -1.9057
C 1.2282 2.3364 -1.1258
C 2.4225 3.1248 -1.6678
C 3.8174 2.6830 -1.2237
N 4.1165 2.9883 0.1695
C 3.7193 1.9804 1.1462
C 2.4360 1.2026 0.8472
C 1.2548 2.0691 0.3926
C -0.0751 1.4241 0.7912
H -3.0607 -5.1037 -2.1719
H -2.2459 -6.1028 -0.9543
H -3.9422 -6.4506 -1.3950
H -2.3238 -0.5035 -0.2263
H 0.4851 -0.5942 0.3202
H -1.1443 0.9615 -1.7275
H -0.4011 -0.6194 -1.9761
H 0.9280 1.2729 -2.9703
H 1.8443 0.3629 -1.7926
H 0.3433 2.9593 -1.3054
H 2.3163 4.1745 -1.3739
H 2.3744 3.1120 -2.7612
H 3.9670 1.6135 -1.3848
H 4.5499 3.1915 -1.8538
H 3.6992 3.8768 0.4071
H 4.5346 1.2619 1.2627
H 3.6179 2.4901 2.1055
H 2.1584 0.6580 1.7540
H 2.6478 0.4350 0.1018
H 1.3251 3.0342 0.9071
H -0.1021 1.2303 1.8642
H -0.9036 2.0986 0.5537

**COC(=O)c1sncc1C(=O)O, C6H5NO4S**

Frequencies (harmonic, cm-1): 40, 90, 112, 147, 148, 163, 239, 245, 333, 346, 379, 457, 509, 538, 594, 704, 751, 766, 791, 813, 838, 845, 946, 954, 1019, 1130, 1185, 1191, 1227, 1268, 1322, 1375, 1430, 1451, 1484, 1499, 1506, 1571, 1746, 1805, 3076, 3164, 3198, 3235, 3440
Zero-point energy: 299 kJ/mol
Entropy at 298.15 K (vibrations below 60 cm^-1 counted as 60): 433.8 J/(mol K)
Rotational constants (GHz): 1.159, 0.738, 0.452

17
COC(=O)c1sncc1C(=O)O C6H5NO4S
C -1.0163 2.4526 -1.9087
O -1.2178 1.2170 -1.1990
C -0.1565 0.7639 -0.5452
O 0.9149 1.3348 -0.5370
C -0.4496 -0.4978 0.1552
S -2.0045 -1.1965 0.0622
N -1.6521 -2.4828 1.0061
C -0.3965 -2.4141 1.3984
C 0.3568 -1.2981 0.9466
C 1.7916 -1.1884 1.3765
O 2.2600 -2.0424 2.0837
O 2.5087 -0.1517 0.9669
H -0.2354 2.3280 -2.6527
H -0.7360 3.2366 -1.2118
H -1.9684 2.6692 -2.3758
H 0.0151 -3.1821 2.0348
H 1.9859 0.4519 0.3999